Computed reaction thermochemistry (gas phase, 298.15 K, ±0.4 to 1 kcal/mol)

reaction: reaction enthalpy (kcal/mol); ΔG (kcal/mol)
- COC(=O)N1CCOC(S)C1 + ClCl -> COC(=O)N1CC(S)OCC1Cl + Cl: -31.5; -31.0
- COC(=O)N1CCOC(S)C1 + O -> CO + O=C(O)N1CCOC(S)C1: 4.4; 3.1
- COC(=O)N1CCOC(S)C1 + ClCl -> O=C(OCCl)N1CCOC(S)C1 + Cl: -28.8; -28.0
- COC(=O)CC(C)COC(C)=O + O -> CC(=O)O + COC(=O)CC(C)CO: 4.1; 2.2
- COC(=O)CC(C)COC(C)=O + O -> CC(=O)OCC(C)CC(=O)O + CO: 5.6; 3.0
- COC(=O)CC(C)COC(C)=O + ClCl -> COC(=O)CC(CCl)COC(C)=O + Cl: -27.1; -26.9
- COC(=O)CC(C)COC(C)=O + C -> CC(=O)OCC(C)C + COC(C)=O: 3.4; -0.8
- COC(=O)CC(C)COC(C)=O + ClCl -> COC(=O)CC(C)COC(=O)CCl + Cl: -23.3; -22.5
- COC(=O)CC(C)COC(C)=O + C -> CCCC(=O)OC + CCOC(C)=O: 5.0; 1.1
- CC(=O)Nc1c[nH]c2cc(CN)ccc12 + ClCl -> NCc1ccc2c(NC(=O)CCl)c[nH]c2c1 + Cl: -27.4; -26.0
- CC(=O)Nc1c[nH]c2cc(CN)ccc12 + ClCl -> CC(=O)Nc1c(Cl)[nH]c2cc(CN)ccc12 + Cl: -25.4; -25.1
- CC(=O)Nc1c[nH]c2cc(CN)ccc12 + O[N+](=O)[O-] -> CC(=O)Nc1c[nH]c2cc(CN)cc([N+](=O)[O-])c12 + O: -32.5; -30.3
- CC(=O)Nc1c[nH]c2cc(CN)ccc12 + O -> CC(=O)O + NCc1ccc2c(N)c[nH]c2c1: 5.6; 3.6
- CC(=O)Nc1c[nH]c2cc(CN)ccc12 + O[N+](=O)[O-] -> CC(=O)Nc1c[nH]c2cc(CN)c([N+](=O)[O-])cc12 + O: -30.3; -28.0
- CC(=O)Nc1c[nH]c2cc(CN)ccc12 + C -> CC(=O)Nc1c[nH]c2cc(C)ccc12 + CN: 4.1; 1.7
- CC(=O)Nc1c[nH]c2cc(CN)ccc12 + ClCl -> CC(=O)Nc1c[nH]c2cc(CN)c(Cl)cc12 + Cl: -30.0; -29.1
- CC(=O)Nc1c[nH]c2cc(CN)ccc12 + ClCl -> CC(=O)Nc1c[nH]c2cc(C(N)Cl)ccc12 + Cl: -34.5; -33.3
- O=C(OCCO)OCc1ccco1 + O -> O=C(O)OCc1ccco1 + OCCO: 3.3; 1.5
- O=C(OCCO)OCc1ccco1 + O[N+](=O)[O-] -> O=C(OCCO)OCc1cc([N+](=O)[O-])co1 + O: -26.6; -24.5
- O=C(OCCO)OCc1ccco1 + ClCl -> O=C(OCCO)OCc1cc(Cl)co1 + Cl: -26.0; -25.0
- O=C(OCCO)OCc1ccco1 -> O=CCOC(=O)OCc1ccco1 + [H][H]: 20.0; 11.2
- O=C(OCCO)OCc1ccco1 + O -> O=C(O)OCCO + OCc1ccco1: 3.5; 1.2
- O=C(OCCO)OCc1ccco1 + ClCl -> O=C(OCc1ccco1)OCC(O)Cl + Cl: -34.0; -32.6
- O=C(OCCO)OCc1ccco1 + C -> CCOC(=O)OCc1ccco1 + CO: 5.3; 2.9
- O=C(OCCO)OCc1ccco1 + ClCl -> O=C(OCCO)OC(Cl)c1ccco1 + Cl: -27.1; -26.8
- CC(C)C1CCCC(C(F)(F)F)C1 + ClCl -> CC(C)C1CC(C(F)(F)F)CCC1Cl + Cl: -32.0; -31.1
- CC(C)C1CCCC(C(F)(F)F)C1 + ClCl -> CC(C)C1(Cl)CCCC(C(F)(F)F)C1 + Cl: -33.4; -32.4
- CC(C)C1CCCC(C(F)(F)F)C1 + C -> CC + CCC1CCCC(C(F)(F)F)C1: 2.9; 1.7
- [O-][N+]#CCCl + C -> C#[N+][O-] + CCCl: 0.2; -1.1
- [O-][N+]#CCCl + ClCl -> [O-][N+]#CC(Cl)Cl + Cl: -22.2; -21.3
- [O-][N+]#CCCl + O -> [O-][N+]#CCO + Cl: 3.6; 4.1
- [O-][N+]#CCCl + C -> CC#[N+][O-] + CCl: -2.5; -2.7